## Computed bond dissociation enthalpy by substituent (gas phase, 298.15 K, ±0.02 eV)

substituent: molecule | product | bond dissociation enthalpy (eV)
ethynyl: C#CCCCCCS | C#CCC[CH2] + [CH2]CS | 3.831
methoxycarbonyl: COC(=O)CCCCCS | [CH2]CCC(=O)OC + [CH2]CS | 3.891
chloro: SCCCCCCl | [CH2]CS + [CH2]CCCl | 3.836
acetoxy: CC(=O)OCCCCCS | [CH2]CCOC(C)=O + [CH2]CS | 3.873
phenyl: SCCCCCc1ccccc1 | [CH2]CS + [CH2]CCc1ccccc1 | 3.832
cyclopropyl: SCCCCCC1CC1 | [CH2]CS + [CH2]CCC1CC1 | 3.819
trifluoromethyl: FC(F)(F)CCCCCS | [CH2]CCC(F)(F)F + [CH2]CS | 3.833
hydroxymethyl: OCCCCCCS | [CH2]CCCO + [CH2]CS | 3.832

methoxy: COc1csc(C2CC2)n1 | COc1[c]sc(C2CC2)n1 + [H] | 5.174
acetamido: CC(=O)Nc1csc(C2CC2)n1 | CC(=O)Nc1[c]sc(C2CC2)n1 + [H] | 5.196
methylthio: CSc1csc(C2CC2)n1 | CSc1[c]sc(C2CC2)n1 + [H] | 5.149
trifluoromethyl: FC(F)(F)c1csc(C2CC2)n1 | FC(F)(F)c1[c]sc(C2CC2)n1 + [H] | 5.202
aminomethyl: NCc1csc(C2CC2)n1 | NCc1[c]sc(C2CC2)n1 + [H] | 5.139
dimethylamino: CN(C)c1csc(C2CC2)n1 | CN(C)c1[c]sc(C2CC2)n1 + [H] | 4.801
methylsulfonyl: CS(=O)(=O)c1csc(C2CC2)n1 | CS(=O)(=O)c1[c]sc(C2CC2)n1 + [H] | 5.246
isopropyl: CC(C)c1csc(C2CC2)n1 | CC(C)c1[c]sc(C2CC2)n1 + [H] | 5.126